Bond lengths and angles of O=C(O)Cc1ccc(-c2ccncc2)cc1 (computed, gas phase, atoms numbered as in the SMILES, hydrogens last)

bond	length (Å)
O1=C2	1.202
C2-O3	1.348
C2-C4	1.507
C4-C5	1.510
C5:C6	1.394
C6:C7	1.387
C7:C8	1.397
C8-C9	1.477
C9:C10	1.395
C10:C11	1.389
C11:N12	1.335
N12:C13	1.335
C13:C14	1.388
C8:C15	1.395
C15:C16	1.389
C16:C5	1.392
C14:C9	1.395
O3-H17	0.966
C4-H18	1.087
C4-H19	1.087
C6-H20	1.082
C7-H21	1.081
C10-H22	1.081
C11-H23	1.082
C13-H24	1.082
C14-H25	1.081
C15-H26	1.081
C16-H27	1.082

angle	value (degrees)
O1-C2-O3	122.9
O1-C2-C4	125.2
O3-C2-C4	111.8
C2-C4-C5	109.7
C4-C5-C6	120.1
C4-C5-C16	121.0
C6-C5-C16	118.9
C5-C6-C7	120.6
C6-C7-C8	120.8
C7-C8-C9	120.8
C7-C8-C15	118.5
C9-C8-C15	120.7
C8-C9-C10	121.5
C8-C9-C14	121.6